# Reaction thermochemistry, computed (isolated molecules, 298.15 K, ±0.03 eV)

reaction	type	ΔH (eV)	ΔG (eV)	log10 K
CC(=O)OC1CCN(C(C)C)C(=O)C1 + methane (C) ⇌ ethane (CC) + CC(C)N1CCC(OC=O)CC1=O	exchange of groups with methane	0.435	0.424	-7.2